# Conformers of C=C/C=N\OC, computed (isolated molecules, atoms numbered as in the SMILES, hydrogens last, from a machine-learned potential, ±0.1 kcal/mol)

conformer,shape,relative energy (kcal/mol)
1,C1-C2-C3-N4 180°; C3-N4-O5-C6 -180°,0.00
2,C1-C2-C3-N4 -1°; C3-N4-O5-C6 -179°,2.57